Conformers (computed, isolated molecules, atoms numbered as in the SMILES, hydrogens last, ±0.1 kcal/mol):

**CSCN=C=O**

| conformer | shape | energy above the lowest (kcal/mol) |
| --- | --- | --- |
| 1 | C1-S2-C3-N4 -67°; S2-C3-N4-C5 -33° | 0.00 |
| 2 | C1-S2-C3-N4 -63°; S2-C3-N4-C5 -166° | 1.65 |
| 3 | C1-S2-C3-N4 177°; S2-C3-N4-C5 -50° | 2.51 |
| 4 | C1-S2-C3-N4 180°; S2-C3-N4-C5 180° | 3.90 |

11
CSCN=C=O conformer 1, 0.00 kcal/mol
C 0.039 -1.671 0.247
S -0.264 -0.679 -1.225
C 0.647 0.800 -0.758
N 0.090 1.540 0.348
C -1.042 1.729 0.725
O -2.078 1.979 1.201
H 1.102 -1.869 0.364
H -0.351 -1.177 1.133
H -0.487 -2.612 0.107
H 0.676 1.430 -1.646
H 1.667 0.531 -0.495

11
CSCN=C=O conformer 2, 1.65 kcal/mol
C -1.242 -0.103 -1.431
S -0.667 1.396 -0.618
C 0.747 0.699 0.239
N 0.361 -0.295 1.212
C 0.914 -0.848 2.128
O 1.334 -1.451 3.038
H -0.494 -0.479 -2.126
H -2.142 0.159 -1.982
H -1.483 -0.861 -0.690
H 1.251 1.536 0.718
H 1.421 0.247 -0.488

11
CSCN=C=O conformer 3, 2.51 kcal/mol
C -0.437 -0.591 -1.888
S -0.994 -0.351 -0.194
C 0.631 -0.031 0.545
N 0.496 0.271 1.940
C -0.207 1.034 2.558
O -0.816 1.719 3.282
H 0.043 0.307 -2.272
H -1.320 -0.803 -2.484
H 0.244 -1.437 -1.956
H 1.255 -0.916 0.446
H 1.106 0.798 0.021

11
CSCN=C=O conformer 4, 3.90 kcal/mol
C 0.194 1.820 -1.138
S -0.980 0.484 -0.869
C 0.026 -0.444 0.315
N -0.716 -1.606 0.713
C -0.522 -2.535 1.452
O -0.459 -3.483 2.134
H -0.265 2.507 -1.844
H 0.398 2.354 -0.212
H 1.123 1.447 -1.566
H 0.963 -0.734 -0.161
H 0.238 0.189 1.177

**Cc1ccc(CN=C=O)cc1**

| conformer | shape | energy above the lowest (kcal/mol) |
| --- | --- | --- |
| 1 | C4-C5-C6-N7 -98°; C5-C6-N7-C8 -7° | 0.00 |
| 2 | C4-C5-C6-N7 -4°; C5-C6-N7-C8 -143° | 0.81 |